**Calculated geometry (gas phase, Å, at the energy minimum)**

26
C8H15N3
C 0.5545 -2.0660 -2.2138
H 1.7925 -3.2829 -0.2445
C -1.0704 2.4469 1.4973
N -1.5307 -0.1974 0.2093
H -1.4704 -1.2082 0.1815
H -2.1463 0.0778 0.9635
H -0.3710 -1.6830 -2.6390
H -0.6559 2.3562 2.4954
H 0.7650 2.2615 0.4220
C -0.1981 0.3408 0.4087
C -0.2565 1.8768 0.3779
H -0.6925 2.1547 -0.5820
H -2.7010 3.1210 0.3460
H 0.2327 0.2513 -1.6482
N 0.8244 -0.3841 2.7362
N 0.6873 -1.6162 -0.8375
H 2.7911 -1.9159 -0.7784
H -2.8202 3.4071 2.1691
C 0.6789 -0.1634 -0.7441
H 1.9757 -1.8759 0.7997
H 0.5183 -3.1539 -2.2330
C 1.8779 -2.1980 -0.2332
C -2.2609 3.0208 1.3295
C 0.3891 -0.0762 1.7088
H 1.6920 0.2468 -0.6455
H 1.3944 -1.7410 -2.8454

Structure: C=CC[C@](N)(C#N)CN(C)C